Geometry of NC/C=C\C=C/CCO, C7H13NO, computed (gas phase, Å, at the energy minimum)

Rotational constants (GHz): 3.571, 0.625, 0.579

22
C7H13NO
N -1.596 3.379 -1.261
C -1.655 2.452 -0.129
C -1.628 1.047 -0.643
C -0.865 0.032 -0.203
C 0.104 0.100 0.881
C 0.827 -0.933 1.348
C 0.813 -2.340 0.834
C 1.982 -2.585 -0.116
O 1.888 -1.795 -1.287
H -0.703 3.297 -1.728
H -1.676 4.334 -0.940
H -2.608 2.620 0.378
H -0.868 2.613 0.611
H -2.304 0.864 -1.470
H -0.970 -0.921 -0.706
H 0.249 1.062 1.357
H 1.527 -0.730 2.151
H 0.897 -3.035 1.672
H -0.115 -2.565 0.312
H 2.928 -2.398 0.403
H 1.981 -3.620 -0.452
H 1.791 -0.879 -1.011